# Isomers of C5H5F3O2S (computed, gas phase, 298.15 K, machine-learned potential, ±2 kJ/mol)

isomer	relative enthalpy (kJ/mol)
C[S@](=O)CC#COC(F)(F)F	321
C[S@](=O)C#CCOC(F)(F)F	307
CS(=O)(=O)[C@H]1C=C1C(F)(F)F	294
CS(=O)(=O)CC#CC(F)(F)F	238
O=S1(=O)CCC=C1C(F)(F)F	114
O=C1OC[C@H](S)[C@H]1C(F)(F)F	0